Effects of one substituent, computed (gas phase)

Length of the C-C bond

substituent: molecule; length of the C-C bond (Å)
fluoro: C#Cc1cccc(NC(=O)CF)c1; 1.517
ethyl: C#Cc1cccc(NC(=O)CCC)c1; 1.518
methyl: C#Cc1cccc(NC(=O)CC)c1; 1.518
aminomethyl: C#Cc1cccc(NC(=O)CCN)c1; 1.522
dimethylamino: C#Cc1cccc(NC(=O)CN(C)C)c1; 1.524
formyl: C#Cc1cccc(NC(=O)CC=O)c1; 1.524
amino: C#Cc1cccc(NC(=O)CN)c1; 1.525
mercapto: C#Cc1cccc(NC(=O)CS)c1; 1.525
methylsulfonyl: C#Cc1cccc(NC(=O)CS(C)(=O)=O)c1; 1.525
carboxy: C#Cc1cccc(NC(=O)CC(=O)O)c1; 1.525
acetyl: C#Cc1cccc(NC(=O)CC(C)=O)c1; 1.527
cyano: C#Cc1cccc(NC(=O)CC#N)c1; 1.534

amino: NCCN; 1.515
H: ethylamine, CCN; 1.516
formyl: NCCC=O; 1.516
benzyl: NCCCc1ccccc1; 1.520
chloromethyl: NCCCCl; 1.520
2-oxopropyl: CC(=O)CCCN; 1.521
vinyl: C=CCCN; 1.525
dihydroxyboryl: NCCB(O)O; 1.526
phenyl: NCCc1ccccc1; 1.526
2-furyl: NCCc1ccco1; 1.526
4-(trifluoromethyl)phenyl: NCCc1ccc(C(F)(F)F)cc1; 1.527
4-pyridyl: NCCc1ccncc1; 1.527

Length of the C=O bond

substituent: molecule; length of the C=O bond (Å)
acetoxy: CC(=O)OCOC(=O)c1cccc(N(C)C)c1; 1.204
carbamoyl: CN(C)c1cccc(C(=O)OCC(N)=O)c1; 1.204
methylsulfonyl: CN(C)c1cccc(C(=O)OCS(C)(=O)=O)c1; 1.204
methylthio: CSCOC(=O)c1cccc(N(C)C)c1; 1.205
trifluoromethyl: CN(C)c1cccc(C(=O)OCC(F)(F)F)c1; 1.205
carboxy: CN(C)c1cccc(C(=O)OCC(=O)O)c1; 1.205
methoxycarbonyl: COC(=O)COC(=O)c1cccc(N(C)C)c1; 1.206
aminomethyl: CN(C)c1cccc(C(=O)OCCN)c1; 1.207
isopropyl: CC(C)COC(=O)c1cccc(N(C)C)c1; 1.208
cyclopropyl: CN(C)c1cccc(C(=O)OCC2CC2)c1; 1.208
acetamido: CC(=O)NCOC(=O)c1cccc(N(C)C)c1; 1.212
hydroxy: CN(C)c1cccc(C(=O)OCO)c1; 1.213